Calculated positions (Å) and forces (eV/Å, ±0.009), distorted molecules. Atoms in the order of the SMILES, hydrogens last

**C=C(C)CC(=O)/N=C/CC**

Energy above the relaxed shape: 1.94 eV

atom x y z Fx Fy Fz
C1 1.91 1.62 0.15 5.07 0.96 -2.73
C2 1.26 1.15 1.13 -3.00 -1.43 3.78
C3 1.83 0.10 2.11 -3.04 3.56 2.39
C4 -0.20 1.57 1.35 0.17 -0.51 1.82
C5 -1.15 0.36 1.21 7.42 5.44 -9.97
O6 -1.79 -0.12 1.95 -7.25 -5.32 9.35
N7 -1.18 -0.04 -0.18 -0.54 1.87 0.33
C8 -0.96 -1.23 -0.46 1.14 -1.47 2.26
C9 -1.06 -1.74 -1.80 2.00 -2.95 -1.39
C10 -1.39 -0.76 -2.88 -4.38 -1.35 1.40
H11 1.62 2.39 -0.52 -0.61 0.24 -0.37
H12 3.02 1.33 0.07 -1.55 0.30 -0.12
H13 1.14 -0.70 2.04 -0.21 -1.27 0.30
H14 2.80 -0.13 1.93 2.51 -0.87 -0.75
H15 1.78 0.52 3.25 -0.07 -0.98 -2.64
H16 -0.53 2.35 0.67 0.13 -0.03 -0.22
H17 -0.38 1.92 2.40 0.42 -0.10 -0.75
H18 -0.57 -1.93 0.38 -0.70 0.54 -1.19
H19 -0.07 -2.30 -2.00 -1.09 1.08 0.18
H20 -1.70 -2.65 -1.81 -0.30 0.57 0.07
H21 -1.53 -1.33 -3.80 0.34 0.58 -0.34
H22 -0.77 0.04 -2.84 1.94 1.87 -0.58
H23 -2.42 -0.32 -2.57 1.58 -0.73 -0.83

**O=[N+]([O-])c1ccc([C@@H](Br)CCO)cc1**

Energy above the relaxed shape: 11.24 eV

atom x y z Fx Fy Fz
O1 -2.97 -1.90 3.04 -2.55 2.45 20.23
N2 -2.82 -2.05 2.04 0.20 -3.50 -25.14
O3 -3.69 -2.89 1.11 3.28 2.60 3.30
C4 -1.84 -1.02 1.11 -5.42 -5.47 -3.43
C5 -1.95 -1.02 -0.30 2.12 -1.05 1.79
C6 -0.98 -0.18 -0.97 0.03 3.37 18.65
C7 -0.25 0.91 -0.17 -7.85 -9.19 1.06
C8 0.64 1.59 -0.88 2.30 2.04 -3.81
Br9 0.57 3.40 -0.71 -0.70 3.65 0.62
C10 1.98 1.22 -0.42 3.84 6.29 -4.76
C11 2.50 0.01 -0.67 4.88 -7.71 -5.93
O12 2.16 -0.35 -2.33 0.49 -0.03 1.36
C13 -0.44 0.65 1.18 7.60 9.04 -1.44
C14 -1.22 -0.15 1.78 -1.76 -0.53 8.92
H15 -2.52 -1.91 -0.67 0.46 1.18 -0.39
H16 -1.14 -0.35 -1.79 -1.37 -1.87 -17.09
H17 0.32 1.48 -1.95 1.60 -0.43 0.87
H18 2.26 1.40 0.54 -0.20 1.21 3.33
H19 2.76 2.06 -1.03 -1.98 -2.22 1.57
H20 3.74 -0.20 -0.69 -3.50 1.08 0.59
H21 2.02 -0.83 -0.27 -0.55 -1.02 1.02
H22 2.39 -1.26 -2.69 -0.13 1.69 1.65
H23 0.25 1.38 1.82 -1.70 -1.42 -0.92
H24 -1.44 -0.09 2.93 0.92 -0.16 -2.07

**O=C(O)C(O)(O)C[SiH3]**

Energy above the relaxed shape: 0.43 eV

atom x y z Fx Fy Fz
O1 -2.17 -0.71 -0.86 -4.58 -3.47 -0.37
C2 -1.31 0.03 -0.88 5.80 3.76 -0.86
O3 -0.71 0.59 -2.01 -0.51 -0.36 2.02
C4 -0.56 0.47 0.38 -2.05 0.36 2.14
O5 -1.18 1.75 0.63 0.45 -0.64 -0.95
O6 -0.97 -0.41 1.46 1.12 0.63 -1.10
C7 0.93 0.49 0.32 0.28 1.77 -0.32
Si8 1.70 -1.16 0.10 0.67 -0.40 0.29
H9 -1.26 0.28 -2.72 -0.53 -0.28 -1.11
H10 -0.89 2.05 1.49 0.21 -0.01 0.42
H11 -1.84 -0.73 1.22 -0.34 -0.10 -0.04
H12 1.29 0.96 1.26 -0.14 -0.25 -0.39
H13 1.19 1.21 -0.50 -0.03 -0.76 0.71
H14 0.90 -1.93 -0.83 -0.25 -0.31 -0.37
H15 3.07 -0.98 -0.43 -0.09 -0.03 0.01
H16 1.79 -1.89 1.39 -0.01 0.07 -0.09

**C=C/C=C(/C(=O)S)[Si](C)(C)C**

Energy above the relaxed shape: 3.10 eV

atom x y z Fx Fy Fz
C1 -0.60 -3.21 -1.75 0.02 -0.06 -0.05
C2 -0.26 -2.04 -1.20 -0.30 0.14 -0.17
C3 -1.11 -1.37 -0.24 0.91 -1.24 -1.24
C4 -0.85 -0.18 0.36 3.06 -2.58 -2.22
C5 -1.83 0.05 1.21 -5.00 12.26 2.05
O6 -2.26 1.56 1.14 1.78 -6.36 0.34
S7 -2.70 -0.76 2.33 -0.72 -2.80 1.60
Si8 0.70 0.89 0.12 -0.11 0.54 0.18
C9 0.67 1.64 -1.58 -0.04 -0.09 -0.03
C10 0.72 2.21 1.43 0.06 -0.03 -0.01
C11 2.23 -0.17 0.35 -0.09 -0.08 -0.02
H12 -1.54 -3.70 -1.50 -0.01 0.00 -0.01
H13 0.04 -3.71 -2.47 0.01 -0.03 0.04
H14 0.68 -1.58 -1.48 0.03 0.03 0.00
H15 -2.05 -1.87 -0.03 0.11 -0.11 0.05
H16 -3.59 0.14 2.77 0.31 0.53 -0.53
H17 1.56 2.25 -1.75 -0.01 -0.04 0.03
H18 0.63 0.88 -2.36 0.01 0.02 -0.02
H19 -0.21 2.28 -1.69 -0.01 -0.01 0.03
H20 0.64 1.78 2.43 -0.01 0.01 -0.01
H21 1.67 2.76 1.38 0.04 -0.02 -0.01
H22 -0.10 2.91 1.31 -0.05 -0.07 -0.01
H23 2.16 -0.76 1.26 0.01 0.00 0.01
H24 3.10 0.49 0.44 -0.02 0.03 0.00
H25 2.42 -0.85 -0.48 0.01 -0.02 0.00

**C#CC/N=C(/Cc1ccc(N)cc1)OC**

Energy above the relaxed shape: 6.06 eV

atom x y z Fx Fy Fz
C1 1.87 0.18 -3.56 -2.46 0.10 -3.17
C2 2.52 0.49 -2.62 2.85 0.71 2.34
C3 3.54 0.72 -1.49 -8.78 -5.10 1.14
N4 2.67 1.01 -0.29 1.02 -0.21 0.22
C5 2.05 0.08 0.31 -1.26 -0.68 -1.72
C6 1.05 0.36 1.35 0.93 2.75 5.02
C7 -0.40 0.34 1.04 -0.59 -0.02 -2.58
C8 -1.35 -0.08 1.90 -1.22 -0.87 1.00
C9 -2.76 -0.23 1.64 1.61 2.83 -1.52
C10 -3.23 0.37 0.43 7.28 -1.60 1.02
N11 -4.48 0.26 0.05 1.35 1.97 -9.65
C12 -2.10 0.79 -0.53 -9.44 -0.68 -1.26
C13 -0.85 0.77 -0.28 1.91 -1.84 5.81
O14 1.89 -1.22 -0.19 5.27 7.39 -5.44
C15 1.44 -2.21 0.37 -8.30 2.34 13.07
H16 1.20 0.20 -4.46 1.01 -0.35 1.43
H17 3.93 -0.23 -1.35 1.63 -1.45 0.15
H18 4.11 1.44 -1.73 4.39 5.23 -1.24
H19 1.25 1.48 1.74 -0.03 -2.38 -0.94
H20 1.23 -0.26 2.33 -0.23 0.91 -1.94
H21 -1.04 -0.38 2.90 0.14 -0.14 0.04
H22 -3.38 -0.36 2.49 -0.70 -0.63 0.33
H23 -4.68 0.94 -0.81 0.02 -2.10 2.80
H24 -5.01 0.34 0.76 -5.43 0.76 5.58
H25 -2.58 1.01 -1.53 1.10 0.18 0.96
H26 -0.20 1.14 -0.91 3.50 1.58 -3.46
H27 1.69 -2.28 1.62 0.16 -0.03 -2.82
H28 1.61 -3.07 0.07 1.98 -7.99 -3.77
H29 0.24 -2.09 0.66 2.28 -0.69 -1.39

**C[S@@](=O)[C@H]1N[C@@H]1c1ccc(C#N)cc1**

Energy above the relaxed shape: 0.45 eV

atom x y z Fx Fy Fz
C1 1.60 -2.90 1.38 -0.04 -0.05 -0.21
S2 -0.13 -3.07 1.81 1.05 -3.29 -7.34
O3 -0.31 -2.50 3.04 -1.15 3.31 7.84
C4 -0.74 -1.82 0.66 0.13 -0.13 -0.31
N5 -1.87 -1.05 1.11 -0.06 -0.01 0.08
C6 -0.56 -0.40 1.03 0.01 -0.01 -0.04
C7 -0.37 0.64 -0.01 0.01 0.01 0.02
C8 0.76 1.45 0.03 -0.02 0.00 0.00
C9 0.98 2.41 -0.95 -0.01 0.01 -0.03
C10 0.05 2.56 -1.98 0.01 -0.01 0.02
C11 0.26 3.55 -3.00 0.01 0.04 -0.03
N12 0.44 4.34 -3.82 -0.01 -0.03 0.03
C13 -1.09 1.75 -2.02 -0.01 0.00 0.01
C14 -1.30 0.80 -1.03 0.02 0.01 -0.01
H15 1.72 -3.13 0.32 0.06 0.00 -0.01
H16 1.92 -1.89 1.61 0.02 0.04 0.00
H17 2.15 -3.62 1.98 0.01 -0.01 0.01
H18 -0.74 -2.13 -0.38 -0.02 0.07 -0.01
H19 -2.04 -1.28 2.09 -0.04 0.02 -0.03
H20 -0.05 -0.23 1.98 0.01 0.03 0.00
H21 1.48 1.34 0.83 0.01 0.00 0.01
H22 1.85 3.04 -0.93 0.00 -0.01 0.00
H23 -1.81 1.89 -2.82 0.01 0.00 0.00
H24 -2.19 0.19 -1.04 -0.01 -0.01 0.00

**CO[C@@H](C=O)/C=C/C(N)=O**

Energy above the relaxed shape: 2.07 eV

atom x y z Fx Fy Fz
C1 -0.03 2.66 1.22 0.43 -0.21 0.23
O2 -0.27 1.38 0.66 -3.45 -0.10 1.17
C3 0.72 0.53 0.47 6.98 5.81 -4.39
C4 1.66 0.27 1.56 -0.87 -1.45 2.26
O5 2.86 0.24 1.67 -0.27 0.33 -0.69
C6 0.63 -0.49 -0.51 -1.63 -2.01 0.02
C7 -0.60 -0.93 -0.76 -0.38 -0.66 -0.83
C8 -0.78 -2.17 -1.56 -0.17 0.28 -0.22
N9 -2.08 -2.51 -1.78 0.01 -0.04 0.02
O10 0.14 -2.83 -1.99 0.07 -0.02 0.02
H11 0.59 2.60 2.12 -0.04 0.00 -0.07
H12 -0.99 3.08 1.48 -0.02 -0.09 -0.05
H13 0.47 3.31 0.50 0.09 -0.18 -0.12
H14 1.60 1.40 -0.25 -1.23 -1.86 1.24
H15 0.99 -0.05 2.38 0.41 0.05 1.04
H16 1.48 -1.05 -0.88 0.10 0.26 0.25
H17 -1.47 -0.39 -0.40 -0.01 -0.08 0.11
H18 -2.84 -1.94 -1.45 0.01 -0.01 -0.01
H19 -2.28 -3.33 -2.32 -0.01 -0.02 0.01

**N#CC[C@H]1C=C[C@H](C(F)F)C=C1**

Energy above the relaxed shape: 10.16 eV

atom x y z Fx Fy Fz
N1 -3.42 2.62 -1.31 6.53 -2.28 2.54
C2 -2.26 2.31 -0.96 -13.11 2.93 -4.40
C3 -0.94 2.26 -0.90 1.35 -0.40 8.37
C4 -0.81 1.14 0.43 9.23 -4.77 -15.58
C5 -1.24 -0.24 -0.24 3.54 3.15 2.69
C6 -0.33 -1.19 -0.43 -6.79 -6.54 -2.26
C7 0.95 -1.56 0.01 4.42 8.26 -4.94
C8 1.34 -2.64 0.86 -0.94 14.77 9.72
F9 0.89 -3.59 0.39 -2.63 -14.16 -4.88
F10 2.55 -2.38 1.39 2.37 -2.24 -1.16
C11 1.38 -0.08 0.48 9.34 -5.63 0.84
C12 0.84 1.03 0.68 -6.73 6.76 1.37
H13 -0.49 2.04 -1.74 2.69 -1.52 -3.80
H14 -0.75 3.24 -0.50 1.20 0.49 0.00
H15 -1.13 1.33 1.22 -6.06 3.70 11.75
H16 -2.17 -0.25 -0.66 -2.41 -0.41 -1.15
H17 -0.89 -2.26 -0.99 1.42 3.12 1.21
H18 1.44 -1.65 -1.11 -0.22 -0.12 2.48
H19 0.75 -2.23 1.80 0.10 -1.80 -0.67
H20 2.68 -0.02 0.78 -3.70 -0.39 -0.96
H21 1.13 2.10 1.13 0.40 -2.93 -1.17